Proton affinities (calculated, gas phase, 298.15 K, machine-learned potential, ±0.5 kcal/mol)

SC1CC(C2CC2)CO1:

{"ion_formed": "[SH2+]C1CC(C2CC2)CO1", "atom": "S", "proton_affinity_kcal_per_mol": 196.8}
{"ion_formed": "SC1CC(C2CC2)C[OH+]1", "atom": "O", "proton_affinity_kcal_per_mol": 195.5}

SC1CC(Cl)CO1:

{"ion_formed": "SC1CC(Cl)C[OH+]1", "atom": "O", "proton_affinity_kcal_per_mol": 192.3}
{"ion_formed": "[SH2+]C1CC(Cl)CO1", "atom": "S", "proton_affinity_kcal_per_mol": 188.0}